Enthalpies of isomers, calculated (gas phase, 298.15 K, machine-learned potential, ±1.5 kJ/mol)

**C5H8O2S**

isomer: enthalpy above the lowest of these (kJ/mol)
C=C([C@H]1CO1)[S@](C)=O: 244.8
O=C[C@H]1CO[C@H](S)C1: 58.8
CC(=O)COC(C)=S: 35.3
COC(=O)/C(C)=C\S: 12.6
CSC(=O)CCC=O: 0.0

**C21H26O**

CC[C@H]1CC[C@@]2(Oc3ccc4ccccc4c3)CCC[C@@H]2C1: 7.6
CC[C@H]1CC[C@@]2(Oc3ccc4ccccc4c3)CCC[C@H]2C1: 2.2
CC[C@H]1CC[C@]2(Oc3ccc4ccccc4c3)CCC[C@@H]2C1: 0.7
CC[C@H]1CC[C@]2(Oc3ccc4ccccc4c3)CCC[C@H]2C1: 0.0

**C16H30N2O3S2Si**

CCC[C@]1([Si](C)(C)CO)CCCS[C@H](S(=O)(=O)Nc2cc[nH]c2)C1: 7.8
CCC[C@]1([Si](C)(C)CO)CCCS[C@@H](S(=O)(=O)Nc2cc[nH]c2)C1: 0.0

**C7H14O**

CO/C=C/CC(C)C: 62.9
CC/C=C/CCCO: 39.9
CCC/C=C/CCO: 37.3
CC(C)C/C=C/CO: 36.3
CC/C(C)=C\CCO: 29.8
C=C(C)[C@H](O)CCC: 22.6
C=C(C)C[C@H](O)CC: 14.6
CC(C)(C)C/C=C\O: 10.6
CC/C=C(\O)CCC: 10.4
C/C=C(\O)CC(C)C: 5.1
C/C(O)=C/C(C)(C)C: 3.0
C=C(O)CC(C)(C)C: 0.0